# Computed conformers of CNNc1cc2c(CC(=O)C3CCC3)c3cnccc3c(C)c2[nH]1 (isolated molecules, atoms numbered as in the SMILES, hydrogens last, ±0.4 kJ/mol)

conformer	shape	relative energy (kJ/mol)
1	C1-N2-N3-C4 87°; N2-N3-C4-C5 -150°; C6-C7-C8-C9 103°; C7-C8-C9-O10 132°; C8-C9-C11-C12 90°	0.0
2	C1-N2-N3-C4 -87°; N2-N3-C4-C5 150°; C6-C7-C8-C9 68°; C7-C8-C9-O10 -122°; C8-C9-C11-C12 172°	1.0
3	C1-N2-N3-C4 -154°; N2-N3-C4-C5 -151°; C6-C7-C8-C9 -74°; C7-C8-C9-O10 112°; C8-C9-C11-C12 -76°	4.8
4	C1-N2-N3-C4 153°; N2-N3-C4-C5 153°; C6-C7-C8-C9 102°; C7-C8-C9-O10 128°; C8-C9-C11-C12 97°	8.1
5	C1-N2-N3-C4 -86°; N2-N3-C4-C5 148°; C6-C7-C8-C9 -95°; C7-C8-C9-O10 -15°; C8-C9-C11-C12 -87°	11.4